# Isomers, computed (gas phase, 298.15 K)

## C11H20F3N2O3PS3 (±1.4 kJ/mol)

isomer,relative enthalpy (kJ/mol)
CS[C@@]1(N)S[C@@](OC(F)(F)F)(P(C)C)[C@@H]2CC[C@@H]2[C@@H]1S(N)(=O)=O,5
CS[C@@]1(N)S[C@@](OC(F)(F)F)(P(C)C)[C@@H]2CC[C@@H]2[C@H]1S(N)(=O)=O,6
CS[C@@]1(N)S[C@@](OC(F)(F)F)(P(C)C)[C@H]2CC[C@H]2[C@@H]1S(N)(=O)=O,0
CS[C@@]1(N)S[C@@](OC(F)(F)F)(P(C)C)[C@@H]2CC[C@H]2[C@@H]1S(N)(=O)=O,2

## C9H16BNO6S (±1.2 kJ/mol)

isomer,relative enthalpy (kJ/mol)
O=C[C@@H](CO)[C@@]1(B(O)O)CSC[C@@](O)(/C=N\O)C1,9
O=C[C@@H](CO)[C@]1(B(O)O)CSC[C@@](O)(/C=N/O)C1,22
O=C[C@@H](CO)[C@@]1(B(O)O)CSC[C@@](O)(/C=N/O)C1,16
O=C[C@@H](CO)[C@@]1(B(O)O)CSC[C@](O)(/C=N\O)C1,0

## C5H9N5O2S (±2 kJ/mol)

isomer,relative enthalpy (kJ/mol)
NCC(=O)COc1nnsc1NN,137
NC[C@@H](CO/C=N/O)c1nnsn1,145
C=C(c1ncn[nH]1)S(=O)(=O)CNN,83
CSCOC(=O)n1cnnc1NN,0
CS/C(=N/OCCO)c1nn[nH]n1,198

## C8H11F3O2 (±2 kJ/mol)

isomer,relative enthalpy (kJ/mol)
C=CCC[C@@H](CC=O)OC(F)(F)F,98
C=C[C@@H](O)C[C@@H](C=C)OC(F)(F)F,140
FC(F)(F)O/C=C\OCC1CCC1,213
C=C[C@@H](C)OC/C=C\OC(F)(F)F,180
CC(=O)[C@@H]1CC[C@@H](OC(F)(F)F)C1,0